**Reaction enthalpies from bond strengths (computed, gas phase, 298.15 K, bond dissociation enthalpies in kJ/mol, ±2 kJ/mol)**

N#CCc1ccc(C#N)cc1 + water, O → N#CO + cyanomethylbenzene, N#CCc1ccccc1
Broken: C-C in N#CCc1ccc(C#N)cc1 554, O-H in water, O 496
Formed: C-O in N#CO 492, C-H in cyanomethylbenzene, N#CCc1ccccc1 471
ΔH = 1050 - 963 = 87 kJ/mol